Tautomeric equilibria (computed, gas phase, 298.15 K, from a machine-learned potential, ±0.5 kcal/mol)

tautomer A: tautomer B; ΔH (A to B) (kcal/mol); ΔG (A to B) (kcal/mol)
CCc1nc(F)c[nH]1: CC=C1NC=C(F)N1; 31.2; 30.7
CCc1nc(F)c[nH]1: CCc1ncc(F)[nH]1; 5.0; 4.8
CCc1nc(N(C)C)c[nH]1: CCc1ncc(N(C)C)[nH]1; 3.1; 3.0
CCc1nc(N(C)C)c[nH]1: CC=C1NC=C(N(C)C)N1; 28.4; 28.0
CCc1nc(N)c[nH]1: CCC1=NCC(N)=N1; 2.9; 3.0
CCc1nc(N)c[nH]1: CCC1=NCC(=N)N1; 5.5; 5.4
CCc1nc(N)c[nH]1: CCc1ncc(N)[nH]1; 2.5; 1.9
CCc1nc(N)c[nH]1: CCC1=NC(=N)CN1; 7.5; 7.7
CCc1nc(NC(C)=O)c[nH]1: CCc1ncc(N=C(C)O)[nH]1; 13.0; 13.7
CCc1nc(NC(C)=O)c[nH]1: C=C(O)NC1=CNC(=CC)N1; 56.2; 56.1
CCc1nc(NC(C)=O)c[nH]1: CCc1ncc(NC(C)=O)[nH]1; 2.5; 2.6
CCc1nc(NC(C)=O)c[nH]1: C=C(O)Nc1cnc(CC)[nH]1; 28.9; 29.2
CCc1nc(O)c[nH]1: CC=C1NC=C(O)N1; 31.7; 31.0
CCc1nc(O)c[nH]1: CC=C1N=C(O)CN1; 14.5; 14.5
CCc1nc(O)c[nH]1: CCC1=NCC(=O)N1; -7.1; -7.2
CCc1nc(O)c[nH]1: CCC1=NC(=O)CN1; -1.4; -1.6
CCc1nc(OC)c[nH]1: CC=C1NC=C(OC)N1; 28.7; 28.5
CCc1nc(OC)c[nH]1: CCc1ncc(OC)[nH]1; 2.5; 2.7
CCc1nc([N+](=O)[O-])c[nH]1: CCC1=NC(=[N+]([O-])O)C=N1; 16.2; 16.6
CCc1nc([N+](=O)[O-])c[nH]1: CCc1ncc([N+](=O)[O-])[nH]1; -0.3; -0.1
CCc1nc([N+](=O)[O-])c[nH]1: CCC1=NC([N+](=O)[O-])C=N1; 18.8; 18.6
CCc1nc([N+](=O)[O-])c[nH]1: CC=C1N=CC(=[N+]([O-])O)N1; 24.1; 22.8
CN(C)c1c[nH]c(Br)n1: CN(C)c1cnc(Br)[nH]1; 2.9; 2.8
CN(C)c1c[nH]c(C(=O)O)n1: CN(C)C1=NC(C(=O)O)N=C1; 16.7; 15.8
CN(C)c1c[nH]c(C(=O)O)n1: CN(C)C1=NC(=C(O)O)N=C1; 18.8; 18.6
CN(C)c1c[nH]c(C(=O)O)n1: CN(C)c1cnc(C(=O)O)[nH]1; 2.0; 1.9
CN(C)c1c[nH]c(C(F)(F)F)n1: CN(C)c1cnc(C(F)(F)F)[nH]1; 2.9; 3.0
CN(C)c1c[nH]c(C(N)=O)n1: CN(C)c1c[nH]c(C(=N)O)n1; 12.4; 13.0
CN(C)c1c[nH]c(C(N)=O)n1: CN(C)C1=NC(C(=N)O)N=C1; 29.0; 28.9
CN(C)c1c[nH]c(C(N)=O)n1: CN(C)C1=NC(=C(N)O)N=C1; 17.2; 16.9
CN(C)c1c[nH]c(C(N)=O)n1: CN(C)C1=NC(C(N)=O)N=C1; 17.3; 16.9